Distorted molecules, calculated positions (Å) and forces (meV/Å, ±9). Atoms in the order of the SMILES, hydrogens last

O=C(O)CCC#CCO

Energy above the relaxed shape: 179 meV

atom x y z Fx Fy Fz
O1 2.410 -0.775 -2.499 21 -178 -1756
C2 2.564 -0.650 -1.333 -566 195 1708
O3 3.722 -0.872 -0.694 966 -309 -544
C4 1.474 -0.263 -0.355 413 198 -167
C5 0.156 -0.002 -1.070 -1047 -729 1996
C6 -0.908 0.390 -0.076 1478 -769 -1447
C7 -1.731 0.662 0.751 -309 326 228
C8 -2.787 1.016 1.684 1068 -655 1183
O9 -3.196 -0.127 2.452 -324 -264 -527
H10 4.376 -1.153 -1.375 -602 279 594
H11 1.809 0.644 0.169 -112 -390 61
H12 1.391 -1.086 0.362 -48 286 59
H13 -0.152 -0.894 -1.611 -82 33 -13
H14 0.255 0.778 -1.760 244 1080 -1102
H15 -2.397 1.755 2.416 -413 -478 -412
H16 -3.585 1.447 1.134 -967 429 -333
H17 -3.398 -0.873 1.848 279 950 473

NC(=O)c1cccc(/C=C/Oc2ccccc2)c1

Energy above the relaxed shape: 6868 meV

atom x y z Fx Fy Fz
N1 -3.484 1.918 3.594 2359 -3407 9280
C2 -2.325 1.581 3.218 8267 -2781 -2095
O3 -1.381 0.900 3.884 -4840 2988 -2236
C4 -1.995 2.063 1.790 4023 -5970 5153
C5 -2.599 3.052 1.324 -2089 6897 -6831
C6 -2.244 3.667 0.012 1207 -1316 -623
C7 -1.148 3.081 -0.689 -1336 -1438 750
C8 -0.494 1.848 -0.066 -3696 5088 1569
C9 0.541 1.367 -0.761 6094 -6129 -4552
C10 1.035 0.015 -0.712 -6065 4555 5395
O11 2.029 -0.398 -1.341 4299 -2537 -2560
C12 2.200 -1.800 -1.400 728 -174 -1323
C13 3.541 -2.290 -1.633 -2011 1063 -8
C14 3.652 -3.671 -1.823 2948 3934 606
C15 2.649 -4.475 -1.794 -7330 -6225 -859
C16 1.282 -4.088 -1.648 931 4804 439
C17 1.050 -2.602 -1.480 15231 -8347 -1115
C18 -0.845 1.491 1.241 -4032 5838 -5831
H19 -4.177 2.175 3.084 -5169 1916 -3896
H20 -3.569 1.428 4.541 -1050 1403 -1610
H21 -3.375 3.572 1.745 -1838 813 1500
H22 -2.845 4.494 -0.486 855 -1136 1087
H23 -0.901 3.301 -1.790 -279 -55 2010
H24 1.045 1.773 -1.675 -988 760 982
H25 0.624 -0.584 0.164 509 163 -1323
H26 4.334 -1.544 -1.809 -364 -702 479
H27 4.534 -4.200 -1.881 2372 -126 -522
H28 2.748 -5.598 -2.082 304 2037 889
H29 0.361 -4.649 -1.646 442 -669 -178
H30 0.234 -2.321 -1.401 -13554 5040 1304
H31 -0.390 0.787 1.634 4072 -6285 4119

N#Cc1ccc(C=C=CCl)cc1

Energy above the relaxed shape: 7220 meV

atom x y z Fx Fy Fz
N1 -1.658 -3.056 3.630 1748 6980 -7555
C2 -1.374 -2.179 2.683 -1471 -8280 8859
C3 -0.591 -1.399 1.806 -5884 -8828 -2745
C4 -0.776 -1.601 0.459 4716 8537 2632
C5 -0.299 -0.622 -0.321 11 2076 -5629
C6 0.152 0.815 -0.075 789 -3945 6302
C7 0.688 1.781 -1.042 -1586 -3464 949
C8 0.673 1.292 -2.274 910 2798 4168
C9 0.775 1.308 -3.521 -3415 698 -3880
Cl10 2.010 0.719 -4.421 1929 -959 -1377
C11 0.391 0.890 1.509 -1708 -1781 -6216
C12 -0.172 -0.326 2.140 7436 16844 9680
H13 -1.134 -2.409 0.286 -4118 -9433 -3680
H14 -0.379 -0.987 -1.420 255 1355 1437
H15 1.063 2.607 -0.478 457 1041 -1037
H16 -0.156 1.623 -4.103 1430 -323 590
H17 0.912 1.801 1.913 -957 -1403 195
H18 -0.094 0.054 3.331 -541 -1912 -2696

CS(=O)(=O)[C@H]1C(=O)NC(=O)[C@@H]1C(F)(F)F

Energy above the relaxed shape: 573 meV

atom x y z Fx Fy Fz
C1 2.892 0.670 -0.133 -1211 -31 878
S2 1.577 -0.296 0.618 2282 -3440 -1804
O3 1.688 -1.668 0.050 -466 2429 1047
O4 1.599 -0.139 2.032 -293 374 270
C5 0.104 0.359 -0.052 -1876 600 691
C6 -0.040 0.109 -1.539 955 844 -1226
O7 0.672 0.666 -2.376 -1536 -1319 1052
N8 -1.098 -0.786 -1.741 2061 1760 1903
C9 -1.692 -1.233 -0.566 1919 2639 -353
O10 -2.572 -1.985 -0.496 -2495 -2540 241
C11 -1.101 -0.414 0.578 -103 1114 -528
C12 -2.182 0.537 1.169 3259 -791 1167
F13 -3.139 -0.148 1.724 -756 14 234
F14 -2.626 1.345 0.260 -891 976 -763
F15 -1.554 1.292 2.150 -931 -581 -950
H16 2.759 0.666 -1.190 -67 -83 -696
H17 3.807 0.206 0.176 392 -213 187
H18 2.776 1.663 0.271 244 373 76
H19 0.095 1.440 0.191 -113 -533 -285
H20 -1.260 -1.128 -2.627 -633 -974 -2005
H21 -0.796 -1.072 1.350 260 -616 861

CN(C)C/N=C\c1ccc(C(F)(F)F)cc1

Energy above the relaxed shape: 1062 meV

atom x y z Fx Fy Fz
C1 1.270 -2.747 -1.976 -23 -18 -7
N2 -0.004 -2.973 -1.313 1 -4 9
C3 -0.027 -4.268 -0.653 25 4 19
C4 -0.333 -1.896 -0.415 17 16 -24
N5 0.629 -1.775 0.677 -1 -13 -6
C6 0.876 -0.659 1.235 -14 3 15
C7 0.291 0.683 0.995 12 81 -6
C8 1.132 1.788 1.160 46 -17 3
C9 0.666 3.075 0.955 12 -67 16
C10 -0.668 3.273 0.609 -325 94 -80
C11 -1.152 4.672 0.368 -114 63 -17
F12 -2.485 4.749 0.335 80 84 12
F13 -0.726 5.512 1.320 5 -21 -7
F14 -0.700 5.152 -0.799 8 -11 6
C15 -1.526 2.190 0.470 -4048 579 -984
C16 -1.046 0.900 0.658 -332 -58 -54
H17 1.424 -3.522 -2.725 1 11 7
H18 1.249 -1.782 -2.481 2 1 0
H19 2.118 -2.761 -1.280 11 -2 4
H20 0.119 -5.049 -1.398 0 2 -7
H21 0.748 -4.364 0.117 -19 -2 -14
H22 -1.000 -4.420 -0.185 0 4 -4
H23 -1.314 -2.108 0.017 -14 1 5
H24 -0.399 -0.975 -1.001 -2 -12 5
H25 1.659 -0.667 1.993 3 3 -4
H26 2.164 1.629 1.447 -8 5 0
H27 1.326 3.923 1.076 -31 2 -7
H28 -2.875 2.402 0.147 4679 -740 1119
H29 -1.726 0.067 0.572 27 11 4

CP(C)(=O)[C@H]1CCC[C@@H](C=O)C1

Energy above the relaxed shape: 229 meV

atom x y z Fx Fy Fz
C1 0.336 2.034 -1.976 -21 -2 -5
P2 1.430 0.662 -1.563 50 -10 16
C3 1.184 -0.528 -2.895 -8 14 -20
O4 2.841 1.064 -1.383 -11 6 -10
C5 0.741 -0.123 -0.075 16 54 -83
C6 1.011 0.751 1.153 -14 -32 4
C7 0.545 0.056 2.428 3 62 41
C8 -0.931 -0.317 2.343 238 -762 -113
C9 -1.155 -1.261 1.121 -2863 4680 -872
C10 -2.656 -1.560 1.062 578 -602 137
O11 -3.390 -1.340 0.131 162 190 71
C12 -0.739 -0.501 -0.168 288 -728 346
H13 0.347 2.764 -1.169 3 0 5
H14 0.724 2.512 -2.874 -5 -5 -1
H15 -0.687 1.705 -2.156 12 6 0
H16 1.740 -1.436 -2.666 7 -2 1
H17 1.587 -0.099 -3.812 -4 -7 17
H18 0.134 -0.771 -3.044 0 1 1
H19 1.333 -1.041 0.029 16 -2 -4
H20 2.072 0.991 1.203 4 4 0
H21 0.471 1.698 1.048 -3 12 -1
H22 0.719 0.701 3.290 16 7 2
H23 1.138 -0.850 2.581 4 9 9
H24 -1.249 -0.839 3.248 29 71 81
H25 -1.533 0.594 2.269 -59 -159 -224
H26 -0.645 -2.126 1.244 1730 -2800 411
H27 -3.042 -2.056 1.974 -118 96 38
H28 -0.935 -1.151 -1.021 31 42 -92
H29 -1.347 0.396 -0.313 -80 -141 245

N#C[C@H](CS)B(O)O

Energy above the relaxed shape: 1587 meV

atom x y z Fx Fy Fz
N1 0.552 2.240 -1.414 79 -20 207
C2 0.261 1.441 -0.629 -385 -323 -334
C3 -0.150 0.369 0.272 2173 1458 2066
C4 1.060 -0.411 0.802 441 207 353
S5 2.191 0.569 1.819 91 -10 39
B6 -1.098 -0.638 -0.215 -3056 3589 -9067
O7 -1.750 -0.322 -1.669 1405 -834 3313
O8 -1.560 -1.706 0.216 -1204 -4697 3254
H9 -0.655 0.832 1.125 168 181 201
H10 0.700 -1.208 1.451 52 -4 37
H11 1.610 -0.871 -0.016 -35 6 -39
H12 2.575 1.407 0.848 -14 -15 4
H13 -1.424 0.481 -2.084 83 -49 188
H14 -2.203 -2.233 -0.265 201 510 -221

CC(C)[C@H]1CN1C=O

Energy above the relaxed shape: 10886 meV

atom x y z Fx Fy Fz
C1 0.298 2.033 -0.100 17158 -7477 -878
C2 0.534 0.381 -0.759 -13005 8893 -704
C3 -0.069 0.610 -2.347 -16524 -22119 22288
C4 -0.206 -0.385 0.235 -5198 -1569 -2279
C5 0.156 -1.924 0.397 -6007 -351 536
N6 0.490 -0.935 1.267 481 2029 7710
C7 -0.316 -0.853 2.511 1267 -12014 -93
O8 -0.670 -2.046 3.153 1539 6408 -3955
H9 1.169 2.532 -0.740 -2582 -19 1669
H10 -0.526 2.323 0.068 -11275 3964 1005
H11 0.780 1.769 1.007 -923 1278 -2557
H12 1.373 0.093 -0.878 11223 -3082 -676
H13 0.270 1.126 -2.799 14099 20302 -17529
H14 -0.098 -0.458 -2.648 -257 986 -740
H15 -1.181 0.968 -2.030 2381 -956 -1389
H16 -1.410 -0.213 0.549 3304 -23 -1591
H17 -0.739 -2.596 0.652 1796 872 -416
H18 0.870 -2.190 -0.239 2808 -1593 -2275
H19 -0.391 -0.103 3.144 -289 4467 1874